## Calculated isomers (isolated molecules, 298.15 K)

### C11H16O2 (±1 kJ/mol)

isomer: relative enthalpy (kJ/mol)
- C#CCCOC(=O)/C=C\C(C)(C)C: 22
- C#CCCOC(=O)/C=C/C(C)(C)C: 0

### C9H17NO (±0.9 kJ/mol)

- CNC[C@H]1CC[C@H](C(C)=O)C1: 0
- CNC[C@H]1CC[C@@H](C(C)=O)C1: 0

### C5H10BFO3S (±0.9 kJ/mol)

- OB(O)[C@]1(F)CC[C@H](S)CO1: 5
- OB(O)[C@]1(F)CC[C@@H](S)CO1: 0

### C12H18N2 (±1 kJ/mol)

- C/N=C(/Cc1ccc(C)cc1)N(C)C: 17
- C/N=C(\Cc1ccc(C)cc1)N(C)C: 0

### C9H13NS (±2 kJ/mol)

- CCNc1cccc(SC)c1: 24
- Cc1ccc([C@H](N)CS)cc1: 0
- CN(C)c1ccc(C2CC2)s1: 162
- C/C(=C/N(C)C)c1cccs1: 111
- CSCNCc1ccccc1: 51
- CN(C)[C@H](S)c1ccccc1: 60
- CSCCc1ccc(N)cc1: 3
- CSc1[nH]cc2c1CCCC2: 12

### C11H23BO2S (±1 kJ/mol)

- CC(C)(C)[C@H]1CCSCCC[C@@H]1B(O)O: 11
- CC(C)(C)[C@H]1CCSCCC[C@H]1B(O)O: 0

### C10H7F2N3S (±1.1 kJ/mol)

- FC(F)c1cnsc1/C=N/c1ccccn1: 0
- FC(F)c1cnsc1/C=N\c1ccccn1: 22

### C14H15F3N4O2 (±4 kJ/mol)

- C=C(CCO)c1cccc(CCn2nnnc2OC(F)(F)F)c1: 0
- O/N=C/c1c(NC[C@H]2CCOC2)ccc2c(C(F)(F)F)n[nH]c12: 20